**Geometry, calculated (gas phase, Å, at the energy minimum)**

CCOCOC(=O)c1nnnc2c(C#N)nnnc12, C9H7N7O3:

Rotational constants (GHz): 0.737, 0.231, 0.186

26
CCOCOC(=O)c1nnnc2c(C#N)nnnc12
N 0.6439 -3.9380 -0.7931
O 1.4420 0.8593 -0.9826
H -0.4343 1.7983 0.7416
N 1.8319 -3.4791 -0.9623
C -1.1932 3.8121 0.7371
C 1.2419 -1.3417 -0.2637
N -2.5801 -2.6804 0.3132
N -1.0586 -0.9259 0.3940
C -0.0895 -1.7714 -0.0570
C -1.6627 -3.5168 -0.1227
H 2.1604 2.5913 -1.7418
N 2.1571 -2.1679 -0.6997
C -0.3301 -3.0957 -0.3400
H -0.8188 4.8297 0.6501
C 1.6558 0.0699 0.0625
H 0.6898 2.9910 1.4154
O 0.5466 2.9807 -0.6449
N -2.3929 -5.9677 -0.5593
C 1.7096 2.2859 -0.8055
O 2.0923 0.3663 1.1390
H -1.9160 3.6382 -0.0568
C -2.0690 -4.8745 -0.3654
H -1.6996 3.7060 1.6948
C -0.0633 2.8203 0.6418
H 2.3898 2.3874 0.0397
N -2.2529 -1.3772 0.5655

CCOCO[C@@H]1C[C@@H](C[C@H](NO)c2ccnnc2)C1, C13H21N3O3:

Rotational constants (GHz): 1.006, 0.124, 0.122

40
CCOCO[C@@H]1C[C@@H](C[C@H](NO)c2ccnnc2)C1
N 0.8758 -2.6828 -1.5439
C 0.0989 1.8479 0.6363
H -1.1869 -3.3804 -3.2118
H 1.3149 0.0389 1.1425
N -3.2662 -5.4214 -1.5114
H 2.8744 4.4372 1.8408
C -0.3272 -2.4108 -0.7447
H -1.8295 -3.9305 0.9894
H -0.0775 -2.4684 0.3209
H 2.3444 3.6585 4.1731
H -0.4143 2.3889 1.4303
C -0.9170 -1.0335 -1.0507
H -1.8605 -0.9532 -0.5009
H 0.6255 3.6734 3.7681
H 2.4017 -1.5516 -1.5240
H -1.7671 1.4788 -0.4478
C -0.6973 1.5424 -0.6523
H 1.7159 2.5397 2.9550
C -2.0288 -4.1487 -0.0525
H -2.9336 -5.1579 -3.5031
O 0.8956 4.5710 1.2679
C 1.6269 3.5449 3.3603
C -0.0404 0.1408 -0.6745
C 0.3235 0.3406 0.8149
C -1.6636 -3.8391 -2.3568
H -0.5312 2.1987 -1.5048
H -1.1640 -0.9953 -2.1153
O 1.9948 -2.1037 -0.8527
H 1.8598 5.5848 2.7217
H -0.4325 -0.0939 1.4714
H 1.0616 -3.6787 -1.4745
O 1.3528 2.4584 0.3657
C -1.3380 -3.4777 -1.0637
C -2.6343 -4.8242 -2.5192
C 1.2482 3.8374 0.1371
H 2.2300 4.1399 -0.2329
N -2.9582 -5.0763 -0.2619
C 1.8884 4.5849 2.2902
H 0.4745 4.0533 -0.6023
H 0.8605 0.1678 -1.2837

CCOCO[C@H]1OCC[C@@H](NN)[C@@H]1[N+](=O)[O-], C8H17N3O5:

Rotational constants (GHz): 0.926, 0.318, 0.254

33
CCOCO[C@H]1OCC[C@@H](NN)[C@@H]1[N+](=O)[O-]
C 1.4840 4.0652 1.5987
H 0.0324 -1.6880 -1.9281
H -0.5178 3.7249 2.3355
C -1.4571 2.2955 0.3955
O -1.2830 0.9488 0.8060
H -2.1996 2.6928 1.0904
H 2.1021 -2.5073 -0.9179
H 1.3826 -2.4367 0.6932
H -1.1204 -1.6027 0.8942
C -0.4021 0.2288 0.0154
O 0.8532 0.1981 0.6417
H -1.8253 2.3218 -0.6300
H 1.9085 4.2509 2.5841
H -1.4579 -3.5003 -1.0115
C 0.2389 3.2246 1.7218
H 2.7527 -0.4113 0.3633
O -0.2872 3.0316 0.4101
C 1.3965 -1.9648 -0.2903
H 1.2579 5.0210 1.1302
O -3.1561 -1.8693 -0.3272
H -0.3125 0.6796 -0.9807
N -0.4567 -3.4574 -0.8591
H -0.2629 -4.2318 -2.7216
H 0.2959 -5.1745 -1.5058
N 0.2415 -4.2243 -1.8419
N -2.2721 -1.1569 -0.7783
C -0.9384 -1.1941 -0.0968
C 1.8007 -0.5111 -0.1506
O -2.3800 -0.4474 -1.7684
H 2.2267 3.5490 0.9937
C 0.0061 -2.0785 -0.8999
H 1.8863 -0.0319 -1.1333
H 0.4631 2.2557 2.1678

CCOCOCc1cc(CC)cc(NN)c1OC(F)(F)F, C13H19F3N2O3:

Rotational constants (GHz): 0.343, 0.218, 0.150

40
CCOCOCc1cc(CC)cc(NN)c1OC(F)(F)F
H 4.4742 -2.9001 1.4514
C 2.0306 0.1650 1.3273
H 0.1027 -1.7774 -0.5280
H 2.9350 -3.6496 1.8848
F -3.0565 0.4098 2.5440
H 1.1597 -1.5439 -4.4640
H -1.8752 1.1187 -2.9971
H -0.6137 -2.3114 -2.8931
C -2.9037 1.6660 2.1249
C 0.9029 -0.9504 -3.5875
H -0.8902 -0.4058 2.6375
H 3.8688 -0.8776 2.7904
H -2.4662 3.3217 -0.2026
C -0.7555 -0.1165 0.5004
C -0.8870 -0.4468 -1.9009
O 0.9415 0.2748 2.2024
C 3.7024 -2.9526 2.2166
H 1.7516 0.4411 0.3098
H -3.3426 3.8706 -2.4292
O -1.7406 1.8682 1.4720
F -2.9085 2.4628 3.1800
C -1.5710 0.7546 -2.0269
H 2.3332 -1.6297 3.2320
F -3.9715 1.9533 1.3804
C -0.1786 -0.5268 1.8290
O 2.5408 -1.1320 1.2371
H -1.7227 4.0719 -2.2376
H 0.1176 -1.5758 1.7731
C -0.4737 -0.8666 -0.6362
C -1.4873 1.0572 0.3484
H 1.0097 0.1033 -3.8436
C 3.1046 -1.5895 2.4599
H -1.2261 -1.0296 -3.9229
H 1.6204 -1.1772 -2.7992
H 2.7791 0.8533 1.7263
N -2.4725 3.3904 -2.2549
C -1.8757 1.5328 -0.9060
N -2.5803 2.7295 -1.0115
H 4.1453 -3.3380 3.1338
C -0.5210 -1.2482 -3.1203

CCOCON[C@]1(C#N)CCCCS1, C9H16N2O2S:

Rotational constants (GHz): 1.120, 0.361, 0.324

30
CCOCON[C@]1(C#N)CCCCS1
C 0.5439 -2.1248 -2.4719
O 0.6979 0.8106 1.4188
H -1.9229 3.0690 0.4795
C -0.6764 3.2674 2.2170
H -0.2329 -0.1263 -2.2313
H -1.5996 -2.3420 -2.3772
H -2.7777 2.8722 2.0094
H -1.7470 1.5689 1.4127
H 0.5700 -2.0628 -3.5597
H 2.2606 2.1355 1.3331
C -0.7740 -3.0100 -0.5157
H -0.0968 1.1967 -0.3326
C 0.6323 -0.7107 -1.9098
H -1.6752 -3.5334 -0.1997
H 0.0857 -3.5668 -0.1378
N 2.7594 -1.9912 0.4643
O 0.5470 3.1397 1.4949
C 0.6628 -0.6540 -0.3789
C 1.8467 -1.3655 0.1278
C -0.7094 -2.8681 -2.0264
H 1.3982 1.9077 2.9062
N 0.7580 0.7438 -0.0095
C -1.8499 2.6499 1.4826
H 1.5323 -0.2130 -2.2730
C 1.2979 2.0193 1.8245
S -0.8470 -1.4175 0.3416
H -0.5616 2.8208 3.2086
H 1.4292 -2.6886 -2.1672
H -0.8335 4.3372 2.3441
H -0.7181 -3.8639 -2.4742